Computed torsional energies (isolated molecules, the rest relaxed at each angle, atoms numbered as in the SMILES, hydrogens last, ±0.4 kJ/mol)

CC(O)O:

C1-C2-O4-H10 angle (degrees): relative energy (kJ/mol)
0: 14.4
60: 13.1
120: 12.4
180: 0.0
240: 12.4
300: 13.1

C/C(=N/O)[Si](C)(C)C:

C1-C2-Si5-C6 angle (degrees): relative energy (kJ/mol)
0: 0.0
60: 7.5
120: 0.0
180: 7.5
240: 0.0
300: 7.5